# Electron affinities of radicals, computed (gas phase, 298.15 K, from a machine-learned potential, ±0.5 kcal/mol)

radical	anion	electron affinity (kcal/mol)
COC(=O)[N]C1CCS1	COC(=O)[N-]C1CCS1	68.3